## Geometry (calculated, isolated molecules, Å, at the energy minimum)

45
C16H28O
C 0.2480 -0.9908 1.2563
H 2.6114 0.6250 -2.9648
H 0.9737 1.4960 -1.0424
H -2.9990 -0.7991 -1.2268
C -0.4050 -1.0939 -2.8876
H 3.1006 1.7479 0.0912
C 0.6038 -0.0212 -3.2599
O -0.5252 -1.2974 -1.4929
C 0.3273 2.0472 2.1078
H 0.6043 1.3209 2.8765
C -0.0347 0.2159 0.3394
H -0.9283 2.1708 0.3798
H -1.1403 0.6749 -1.4292
H 1.2429 -0.8823 1.6931
H -1.3837 -0.8549 -3.3226
C 1.9931 -0.2245 -2.6619
C -2.2110 -1.4175 2.0874
H 2.4501 -1.1102 -3.1113
C 2.2330 1.3886 0.6497
H -2.6260 -2.1884 2.7389
H 1.7381 -1.3590 -0.8462
H 0.6799 -0.0019 -4.3502
C 1.2831 0.7077 -0.3430
C 2.0635 -0.3643 -1.1351
H -1.5416 1.1035 1.6235
H -0.0908 -2.0588 -3.2875
H 3.1188 -0.2949 -0.8584
C -1.0423 -0.1876 -0.7600
H -0.3673 -2.1928 2.8786
H 0.3001 -1.8793 0.6268
H -0.6000 -0.4966 3.1816
H -3.5718 -2.1329 0.6057
H 2.2850 2.9662 2.1222
H 0.2184 0.9589 -2.9740
H -2.7451 -0.4992 2.3448
C -0.7146 -1.2663 2.4164
H -1.9124 -2.5704 0.2724
C -2.5463 -1.7604 0.6388
H 1.3169 3.3290 0.7012
C -0.6310 1.4076 1.1098
H -0.1752 2.8703 2.6187
H -2.9479 0.2969 0.1363
C 1.5833 2.5352 1.4063
C -2.4502 -0.5678 -0.3103
H 2.6146 0.6498 1.3609
SMILES: C1CC[C@@H]2OCCCC[C@@H]3CCCC[C@]32CC1